## Geometry and vibrations, computed (gas phase, Å, at the energy minimum)

### OC[C@H]1CCO[C@H]1C#C[C@@H]1C[C@H](OC(F)(F)F)[C@@H](O)O1, C12H15F3O5

Vibrational wavenumbers, cm⁻¹: 16, 28, 35, 39, 44, 68, 88, 100, 135, 178, 192, 201, 239, 253, 280, 298, 321, 332, 353, 379, 438, 457, 478, 489, 523, 528, 580, 597, 622, 644, 664, 678, 703, 761, 787, 828, 838, 862, 882, 929, 931, 936, 961, 965, 991, 1004, 1022, 1051, 1065, 1086, 1091, 1101, 1108, 1122, 1137, 1161, 1193, 1211, 1228, 1233, 1242, 1258, 1265, 1280, 1283, 1316, 1318, 1326, 1338, 1338, 1339, 1375, 1380, 1387, 1388, 1393, 1409, 1424, 1457, 1482, 1490, 1505, 1524, 2304, 3021, 3034, 3061, 3078, 3080, 3088, 3093, 3102, 3116, 3129, 3137, 3139, 3165, 3795, 3842
Zero-point energy: 718.8 kJ/mol
Entropy at 298.15 K (vibrations below 60 cm^-1 counted as 60): 592.0 J/(mol K)
Rotational constants (GHz): 0.536, 0.223, 0.185

35
OC[C@H]1CCO[C@H]1C#C[C@@H]1C[C@H](OC(F)(F)F)[C@@H](O)O1
H 3.7199 -0.0066 0.4055
C 2.8332 1.4252 -2.2921
H 0.2408 -0.5680 -0.9012
C -2.4211 1.0816 1.3147
C 3.3871 0.1218 -1.7370
H 3.0251 -0.7435 -2.2870
F -2.0348 -2.2350 3.3404
H 4.4746 0.1372 -1.7637
H -1.7985 1.4001 2.1445
H 3.4412 1.8802 -3.0685
F -0.1740 -2.6845 2.3530
O -2.0538 0.2422 -0.8830
H 2.4671 -1.9513 0.0679
F -2.0543 -3.1192 1.3888
O -1.3308 -1.0217 1.6152
O 0.9368 -1.2238 -1.0078
O 2.8300 2.3154 -1.1780
H 2.7212 2.0144 0.8206
H -2.2668 2.2669 -0.5121
H 1.8124 1.2888 -2.6621
C -1.7921 1.4000 -0.0549
C 2.8810 0.1136 -0.2807
H -3.4021 1.5430 1.3902
C -1.4016 -2.2432 2.1608
O -4.2479 -0.3505 -0.3669
C 0.8617 1.6048 -0.0391
H -2.6439 -1.6517 -0.5557
C -2.5935 -0.4237 1.2758
C -2.8896 -0.6539 -0.1986
H -3.3804 -0.7936 1.9267
C 2.3303 1.5586 -0.0878
H 1.4180 -0.8673 0.9771
C 1.9013 -1.0218 0.0089
C -0.3448 1.5844 -0.0117
H -4.4516 -0.4188 -1.3024

### CC(=O)OC[C@H](N=O)c1ccc(N)cc1, C10H12N2O3

Vibrational wavenumbers, cm⁻¹: 28, 34, 48, 56, 70, 86, 108, 156, 191, 267, 287, 290, 330, 376, 378, 416, 452, 458, 520, 537, 580, 611, 622, 650, 667, 738, 819, 827, 832, 844, 874, 895, 954, 974, 1005, 1034, 1047, 1073, 1077, 1089, 1120, 1147, 1200, 1222, 1262, 1290, 1305, 1311, 1335, 1355, 1366, 1401, 1417, 1474, 1479, 1482, 1488, 1558, 1594, 1633, 1658, 1676, 1803, 3067, 3084, 3090, 3142, 3151, 3172, 3174, 3184, 3189, 3195, 3570, 3673
Zero-point energy: 559.6 kJ/mol
Entropy at 298.15 K (vibrations below 60 cm^-1 counted as 60): 520.0 J/(mol K)
Rotational constants (GHz): 1.470, 0.277, 0.259

27
CC(=O)OC[C@H](N=O)c1ccc(N)cc1
H -4.8098 2.4055 -0.6886
O -2.6997 0.9510 -0.5753
N 3.7674 -2.8763 1.5100
C 1.7589 0.1228 0.7323
H 1.7397 1.1749 0.9845
C -0.3055 0.4893 -0.6476
C 2.7543 -0.6877 1.2591
O -2.0762 2.5818 0.8428
H 4.6099 -2.4034 1.7906
C -2.7921 2.1880 -0.0408
H -3.6142 3.1455 -1.7432
C 0.7802 -0.3984 -0.1107
H 1.8499 -3.6225 -0.1635
H 3.9708 -3.7044 0.9762
H -4.0065 3.9195 -0.1902
O -0.3911 1.2845 -2.7631
C -3.8823 2.9726 -0.7024
H -1.9290 -0.8901 -0.3067
N -0.4257 0.2637 -2.1231
H -0.0858 1.5423 -0.4728
C 0.8281 -1.7577 -0.4242
C -1.6555 0.1287 -0.0444
H 0.0900 -2.1828 -1.0905
H 3.4990 -0.2669 1.9221
H -1.6024 0.2374 1.0366
C 1.8258 -2.5709 0.0914
C 2.8020 -2.0462 0.9415